Distorted molecules: calculated positions (nm), relaxed positions (nm), forces (kJ/mol/nm, ±9) and work on the way back, half of force times distance (kJ/mol); atoms in the order of the SMILES, hydrogens last

CC/C=C\[C@@H]1C[C@H]1CCO

C1: at (0.3245, -0.1690, -0.1006); relaxed (0.3272, -0.1694, -0.0981); force (1734, 468, 1745); work (4.4)
C2: at (0.1817, -0.1356, -0.1145); relaxed (0.1798, -0.1326, -0.1142); force (-1349, 806, 496); work (2.6)
C3: at (0.0997, -0.1877, 0.0011); relaxed (0.0960, -0.1889, -0.0035); force (997, -761, -2317); work (3.9)
C4: at (0.0227, -0.1162, 0.0788); relaxed (0.0202, -0.1207, 0.0830); force (-1751, -1321, 2950); work (11.4)
C5: at (0.0022, 0.0266, 0.0881); relaxed (-0.0002, 0.0251, 0.0871); force (-1255, 356, 289); work (1.1)
C6: at (-0.0386, 0.0912, 0.2182); relaxed (-0.0369, 0.0910, 0.2181); force (248, 595, 320); work (0.1)
C7: at (-0.1436, 0.0808, 0.1096); relaxed (-0.1399, 0.0787, 0.1102); force (1880, -1866, 1051); work (5.8)
C8: at (-0.1845, 0.1957, 0.0310); relaxed (-0.1856, 0.1992, 0.0323); force (-1383, 2785, 851); work (6.2)
C9: at (-0.2108, 0.1664, -0.1130); relaxed (-0.2104, 0.1666, -0.1141); force (-168, 842, -445); work (0.3)
O10: at (-0.3055, 0.0657, -0.1295); relaxed (-0.3061, 0.0633, -0.1317); force (-666, -863, -186); work (1.4)
H11: at (0.3671, -0.1228, -0.0049); relaxed (0.3672, -0.1279, -0.0057); force (-537, -662, -1154); work (2.1)
H12: at (0.3440, -0.2754, -0.0961); relaxed (0.3398, -0.2776, -0.0943); force (-109, -252, 82); work (0.6)
H13: at (0.3833, -0.1300, -0.1808); relaxed (0.3864, -0.1316, -0.1813); force (363, 268, -598); work (0.5)
H14: at (0.1664, -0.0277, -0.1190); relaxed (0.1692, -0.0243, -0.1192); force (245, 91, -101); work (0.5)
H15: at (0.1426, -0.1726, -0.2084); relaxed (0.1436, -0.1718, -0.2096); force (-183, -315, -211); work (-0.1)
H16: at (0.1007, -0.2961, 0.0021); relaxed (0.0995, -0.2969, 0.0073); force (-178, -19, 592); work (1.7)
H17: at (-0.0337, -0.1758, 0.1587); relaxed (-0.0342, -0.1769, 0.1583); force (625, 827, -1054); work (-0.4)
H18: at (0.0605, 0.0829, 0.0205); relaxed (0.0610, 0.0848, 0.0209); force (474, 814, -441); work (0.8)
H19: at (0.0022, 0.1927, 0.2391); relaxed (0.0039, 0.1891, 0.2376); force (-341, -898, -175); work (1.5)
H20: at (-0.0455, 0.0262, 0.3074); relaxed (-0.0456, 0.0270, 0.3047); force (-51, 424, -682); work (1.1)
H21: at (-0.2147, 0.0011, 0.1285); relaxed (-0.2156, 0.0032, 0.1272); force (-103, 153, -184); work (0.3)
H22: at (-0.2808, 0.2380, 0.0762); relaxed (-0.2771, 0.2393, 0.0765); force (1090, -417, -514); work (1.7)
H23: at (-0.1092, 0.2785, 0.0408); relaxed (-0.1095, 0.2775, 0.0380); force (-496, -678, -172); work (0.7)
H24: at (-0.2499, 0.2549, -0.1667); relaxed (-0.2504, 0.2534, -0.1661); force (139, -374, 403); work (0.4)
H25: at (-0.1183, 0.1410, -0.1600); relaxed (-0.1159, 0.1392, -0.1621); force (763, -318, -488); work (1.7)
H26: at (-0.2692, -0.0188, -0.1007); relaxed (-0.2664, -0.0186, -0.1014); force (12, 312, -59); work (0.1)

Sum of the work: 50.2 kJ/mol. Energy above the relaxed shape: 51.2 kJ/mol

CCC(=O)SCC(C)C

C1: at (0.2347, 0.1000, -0.2606); relaxed (0.2328, 0.0924, -0.2541); force (342, -840, 6507); work (24.0)
C2: at (0.0916, 0.1072, -0.2814); relaxed (0.0826, 0.1018, -0.2798); force (-4503, -904, 307); work (22.9)
C3: at (0.0056, 0.0908, -0.1391); relaxed (0.0075, 0.0985, -0.1489); force (1817, -483, -4460); work (21.7)
O4: at (0.0125, 0.1845, -0.0693); relaxed (0.0147, 0.1864, -0.0662); force (-349, 1987, 2924); work (6.0)
S5: at (-0.0905, -0.0535, -0.1208); relaxed (-0.0893, -0.0481, -0.1264); force (-17, -79, -158); work (0.2)
C6: at (-0.1570, -0.0198, 0.0515); relaxed (-0.1524, -0.0159, 0.0396); force (3232, 2669, -3243); work (31.9)
C7: at (-0.0449, -0.0449, 0.1435); relaxed (-0.0545, -0.0506, 0.1513); force (-6394, -4510, 4899); work (62.7)
C8: at (-0.1136, 0.0018, 0.2875); relaxed (-0.1089, 0.0027, 0.2834); force (2168, 824, -435); work (6.4)
C9: at (-0.0282, -0.2046, 0.1558); relaxed (-0.0295, -0.2005, 0.1593); force (-4418, 3965, -73); work (10.9)
H10: at (0.2615, -0.0002, -0.2114); relaxed (0.2577, -0.0017, -0.2053); force (-452, 933, -877); work (-2.5)
H11: at (0.2618, 0.1690, -0.1682); relaxed (0.2653, 0.1741, -0.1901); force (-41, -659, -2321); work (23.7)
H12: at (0.2894, 0.1057, -0.3444); relaxed (0.2879, 0.0977, -0.3478); force (2086, 821, -2677); work (-0.3)
H13: at (0.0496, 0.2057, -0.3257); relaxed (0.0583, 0.1964, -0.3281); force (810, -1594, 614); work (10.2)
H14: at (0.0549, 0.0182, -0.3388); relaxed (0.0491, 0.0206, -0.3442); force (310, 933, -188); work (0.7)
H15: at (-0.1808, 0.0862, 0.0387); relaxed (-0.1786, 0.0897, 0.0425); force (-342, -158, 515); work (0.3)
H16: at (-0.2360, -0.0815, 0.0436); relaxed (-0.2437, -0.0751, 0.0487); force (-2694, -1940, 907); work (6.5)
H17: at (0.0346, 0.0122, 0.1274); relaxed (0.0396, 0.0005, 0.1295); force (3332, 1914, -736); work (-3.6)
H18: at (-0.1248, 0.1130, 0.2740); relaxed (-0.1221, 0.1107, 0.2797); force (239, -882, 684); work (3.3)
H19: at (-0.0382, -0.0255, 0.3697); relaxed (-0.0410, -0.0206, 0.3653); force (-1199, 668, -937); work (5.4)
H20: at (-0.2138, -0.0356, 0.3151); relaxed (-0.2055, -0.0427, 0.3062); force (584, -328, -599); work (6.3)
H21: at (0.0407, -0.2267, 0.2194); relaxed (0.0441, -0.2233, 0.2363); force (4128, -1086, 4115); work (39.9)
H22: at (-0.1200, -0.2571, 0.1910); relaxed (-0.1217, -0.2532, 0.1845); force (430, 639, -802); work (3.5)
H23: at (0.0096, -0.2297, 0.0679); relaxed (0.0073, -0.2399, 0.0646); force (929, -1891, -3967); work (15.1)

Sum of the work: 295.2 kJ/mol. Energy above the relaxed shape: 296.4 kJ/mol

N#Cc1ccc(CO/C=C/B(O)O)cc1

N1: at (0.3942, -0.3236, -0.1937); relaxed (0.3986, -0.3280, -0.1935); force (2820, -2749, -607); work (12.2)
C2: at (0.3142, -0.2460, -0.1784); relaxed (0.3163, -0.2476, -0.1801); force (-2781, 2593, 774); work (-5.7)
C3: at (0.2134, -0.1467, -0.1554); relaxed (0.2143, -0.1481, -0.1635); force (-390, -410, -661); work (2.8)
C4: at (0.0756, -0.1848, -0.1630); relaxed (0.0797, -0.1849, -0.1668); force (4877, -64, 215); work (9.6)
C5: at (-0.0142, -0.0907, -0.1501); relaxed (-0.0186, -0.0885, -0.1504); force (-6436, 1815, 6); work (16.2)
C6: at (0.0106, 0.0433, -0.1379); relaxed (0.0161, 0.0447, -0.1299); force (5070, 1355, 1520); work (21.0)
C7: at (-0.0881, 0.1514, -0.1161); relaxed (-0.0898, 0.1511, -0.1157); force (-1631, -922, -147); work (1.5)
O8: at (-0.2117, 0.0981, -0.0593); relaxed (-0.2130, 0.1019, -0.0658); force (103, 1457, -4916); work (18.7)
C9: at (-0.2205, 0.0785, 0.0649); relaxed (-0.2179, 0.0721, 0.0659); force (-131, -1656, 3710); work (7.0)
C10: at (-0.1170, 0.0781, 0.1534); relaxed (-0.1191, 0.0774, 0.1565); force (-1437, 167, 10); work (1.5)
B11: at (-0.1513, 0.0376, 0.2947); relaxed (-0.1489, 0.0389, 0.3033); force (1864, -105, 3318); work (16.4)
O12: at (-0.2746, 0.0059, 0.3408); relaxed (-0.2764, 0.0058, 0.3394); force (-469, 662, -3437); work (2.8)
O13: at (-0.0510, 0.0324, 0.4019); relaxed (-0.0529, 0.0357, 0.4011); force (-1398, 88, -1834); work (2.2)
C14: at (0.1556, 0.0835, -0.1244); relaxed (0.1507, 0.0807, -0.1264); force (-4140, -7445, -1763); work (22.3)
C15: at (0.2544, -0.0142, -0.1395); relaxed (0.2499, -0.0147, -0.1435); force (-1952, 521, 168); work (3.9)
H16: at (0.0562, -0.2850, -0.1758); relaxed (0.0531, -0.2885, -0.1821); force (-653, -1908, -224); work (5.1)
H17: at (-0.1279, -0.1156, -0.1502); relaxed (-0.1229, -0.1168, -0.1522); force (2029, 111, -63); work (5.1)
H18: at (-0.1135, 0.1923, -0.2134); relaxed (-0.1139, 0.1924, -0.2135); force (-447, 105, 5); work (0.1)
H19: at (-0.0591, 0.2325, -0.0524); relaxed (-0.0535, 0.2322, -0.0523); force (678, 272, 336); work (1.9)
H20: at (-0.3249, 0.0435, 0.0917); relaxed (-0.3177, 0.0407, 0.0933); force (1395, 538, -6); work (4.3)
H21: at (-0.0184, 0.1104, 0.1262); relaxed (-0.0193, 0.1065, 0.1257); force (244, -72, -222); work (0.1)
H22: at (-0.2841, -0.0176, 0.4282); relaxed (-0.2816, -0.0178, 0.4321); force (134, -637, 2644); work (5.4)
H23: at (0.0351, 0.0569, 0.3684); relaxed (0.0345, 0.0576, 0.3691); force (133, 2, 9); work (0.0)
H24: at (0.1697, 0.1761, -0.1081); relaxed (0.1783, 0.1841, -0.1098); force (1515, 6298, 1055); work (30.8)
H25: at (0.3556, 0.0150, -0.1395); relaxed (0.3542, 0.0131, -0.1407); force (1004, -15, 108); work (-0.8)

Sum of the work: 184.2 kJ/mol. Energy above the relaxed shape: 183.1 kJ/mol